**Reaction enthalpies from bond strengths (computed, gas phase, 298.15 K, bond dissociation enthalpies in kcal/mol, from a machine-learned potential, ±0.5 kcal/mol)**

C#Cc1cnc(CN)nc1 + Br (hydrogen bromide) -> NBr + C#Cc1cnc(C)nc1
Broken: N-C in C#Cc1cnc(CN)nc1 75.0, Br-H in Br (hydrogen bromide) 87.2
Formed: N-Br in NBr 52.1, C-H in C#Cc1cnc(C)nc1 91.4
ΔH = 162.2 - 143.5 = 18.7 kcal/mol